# Conformers (computed, gas phase, atoms numbered as in the SMILES, hydrogens last, ±0.1 kcal/mol)

## COc1csc(C2CC2)n1

conformer: shape | energy above the lowest (kcal/mol)
1: C1-O2-C3-C4 179°; S5-C6-C7-C8 147° | 0.00
2: C1-O2-C3-C4 -1°; S5-C6-C7-C8 -147° | 0.21

## Fc1cc(CO[C@@H]2CCO[C@@H]3C[C@@H]4CCCC[C@@H]4[C@@H]3C2)ccn1

1: C3-C4-C5-O6 149°; C4-C5-O6-C7 -72°; C5-O6-C7-C8 -82°; C12 on C13 axial; C19 on C18 equatorial | 0.00
2: C3-C4-C5-O6 145°; C4-C5-O6-C7 -72°; C5-O6-C7-C8 -83°; C12 on C13 axial; C19 on C18 equatorial | 0.04
3: C3-C4-C5-O6 -6°; C4-C5-O6-C7 172°; C5-O6-C7-C8 -163°; C12 on C13 axial; C19 on C18 equatorial | 0.05
4: C3-C4-C5-O6 -173°; C4-C5-O6-C7 -177°; C5-O6-C7-C8 -159°; C12 on C13 axial; C19 on C18 equatorial | 0.27
5: C3-C4-C5-O6 17°; C4-C5-O6-C7 101°; C5-O6-C7-C8 -67°; C12 on C13 axial; C19 on C18 equatorial | 0.76

## Fc1cc(CO[C@@H]2CCO[C@@H]3C[C@@H]4CCCC[C@H]4[C@@H]3C2)ccn1

1: C3-C4-C5-O6 27°; C4-C5-O6-C7 77°; C5-O6-C7-C8 -155°; C12 on C13 equatorial; C19 on C18 equatorial | 0.00
2: C3-C4-C5-O6 -139°; C4-C5-O6-C7 70°; C5-O6-C7-C8 -159°; C12 on C13 equatorial; C19 on C18 equatorial | 0.12
3: C3-C4-C5-O6 -21°; C4-C5-O6-C7 -75°; C5-O6-C7-C8 -83°; C12 on C13 equatorial; C19 on C18 equatorial | 0.16
4: C3-C4-C5-O6 -25°; C4-C5-O6-C7 -74°; C5-O6-C7-C8 -81°; C12 on C13 equatorial; C19 on C18 equatorial | 0.23
5: C3-C4-C5-O6 107°; C4-C5-O6-C7 -70°; C5-O6-C7-C8 -141°; C12 on C13 equatorial; C19 on C18 equatorial | 0.39